Bond dissociation enthalpies (computed, isolated molecules, 298.15 K, ±2 kJ/mol):

OCOc1ccccc1C(F)F

bond: radicals formed, bond dissociation enthalpy (kJ/mol)
C-H: OCOc1ccc[c]c1C(F)F + [H] (hydrogen atom), 477
C-H: OCOc1cc[c]cc1C(F)F + [H] (hydrogen atom), 476
C-H: OCOc1[c]cccc1C(F)F + [H] (hydrogen atom), 474
C-H: OCOc1c[c]ccc1C(F)F + [H] (hydrogen atom), 472
C-F: OCOc1ccccc1[CH]F + [F] (fluorine atom), 450
C-C: OCOc1[c]cccc1 + F[CH]F, 443
O-H: [O]COc1ccccc1C(F)F + [H] (hydrogen atom), 443
C-O: [O]CO + FC(F)c1[c]cccc1, 420
C-O: [OH] (hydroxyl radical) + [CH2]Oc1ccccc1C(F)F, 412
C-H: O[CH]Oc1ccccc1C(F)F + [H] (hydrogen atom), 408
C-H: OCOc1ccccc1[C](F)F + [H] (hydrogen atom), 403
C-O: [CH2]O + [O]c1ccccc1C(F)F, 293

OCOc1ccccn1

C-H: OCOc1[c]cccn1 + [H] (hydrogen atom), 482
C-H: OCOc1cc[c]cn1 + [H] (hydrogen atom), 481
C-H: OCOc1c[c]ccn1 + [H] (hydrogen atom), 471
C-H: OCOc1ccc[c]n1 + [H] (hydrogen atom), 455
O-H: [O]COc1ccccn1 + [H] (hydrogen atom), 452
C-O: [O]CO + [c]1ccccn1, 438
C-O: [OH] (hydroxyl radical) + [CH2]Oc1ccccn1, 422
C-H: O[CH]Oc1ccccn1 + [H] (hydrogen atom), 407
C-O: [CH2]O + [O]c1ccccn1, 336

OCOc1ccncc1

C-H: OCOc1[c]cncc1 + [H] (hydrogen atom), 474
C-H: OCOc1c[c]ncc1 + [H] (hydrogen atom), 449
O-H: [O]COc1ccncc1 + [H] (hydrogen atom), 443
C-O: [O]CO + [c]1ccncc1, 422
C-O: [OH] (hydroxyl radical) + [CH2]Oc1ccncc1, 413
C-H: O[CH]Oc1ccncc1 + [H] (hydrogen atom), 406
C-O: [CH2]O + [O]c1ccncc1, 319

OCOc1nnc(F)s1

C-F: OCOc1nn[c]s1 + [F] (fluorine atom), 513
O-H: [O]COc1nnc(F)s1 + [H] (hydrogen atom), 454
C-O: [O]CO + Fc1nn[c]s1, 442
C-O: [OH] (hydroxyl radical) + [CH2]Oc1nnc(F)s1, 429
C-H: O[CH]Oc1nnc(F)s1 + [H] (hydrogen atom), 412
C-O: [CH2]O + [O]c1nnc(F)s1, 286

OCSc1nc(O)no1

C-O: OCSc1n[c]no1 + [OH] (hydroxyl radical), 504
O-H: [O]CSc1nc(O)no1 + [H] (hydrogen atom), 460
C-S: OC[S] + Oc1n[c]on1, 409
C-H: O[CH]Sc1nc(O)no1 + [H] (hydrogen atom), 391
C-O: [OH] (hydroxyl radical) + [CH2]Sc1nc(O)no1, 386
O-H: [O]c1noc(SCO)n1 + [H] (hydrogen atom), 385
C-S: [CH2]O + Oc1noc([S])n1, 310

OCSc1ncco1

C-H: OCSc1nc[c]o1 + [H] (hydrogen atom), 511
C-H: OCSc1n[c]co1 + [H] (hydrogen atom), 500
O-H: [O]CSc1ncco1 + [H] (hydrogen atom), 460
C-S: OC[S] + [c]1ncco1, 407
C-H: O[CH]Sc1ncco1 + [H] (hydrogen atom), 389
C-O: [OH] (hydroxyl radical) + [CH2]Sc1ncco1, 386
C-S: [CH2]O + [S]c1ncco1, 288